# Geometry, computed (gas phase, Å, at the energy minimum)

## COc1ccc(C[C@@H](O)OC)cc1, C10H14O3

Rotational constants (GHz): 1.858, 0.379, 0.360

27
COc1ccc(C[C@@H](O)OC)cc1
H 1.2214 1.4964 2.1579
C 0.2081 0.8782 0.3705
H -1.8432 -0.2604 -4.1169
C -0.9946 0.3245 -4.4758
C 0.2446 1.1214 1.8539
H -0.5045 1.8640 2.1280
H -0.7573 0.0306 -5.4925
O -1.2636 -0.7327 2.3009
H 0.0783 -2.7578 3.0507
O 1.0387 -1.0115 2.4698
O 0.1667 0.0633 -3.7136
C 0.9600 -2.1641 3.2884
H -1.2510 1.3852 -4.4534
C -1.0064 0.8710 -1.7398
H -1.2696 -0.8094 1.3401
H 2.1293 -0.3092 -2.1822
C -0.9414 1.1305 -0.3681
C 1.3172 0.3493 -0.3019
H -1.9164 1.0864 -2.2778
H -1.8097 1.5478 0.1265
H 2.2180 0.1336 0.2555
C 1.2736 0.0922 -1.6587
H 1.8565 -2.7463 3.0998
H 0.9260 -1.8845 4.3453
C 0.1081 0.3503 -2.3858
C -0.0432 -0.1418 2.6576
H -0.1455 0.0931 3.7215

## OC[C@@H](O)/C=C/Br, C4H7BrO2

Rotational constants (GHz): 4.325, 0.638, 0.606

14
OC[C@@H](O)/C=C/Br
H 0.0559 -2.1386 0.0119
H 0.4466 2.2937 0.0151
C 0.7488 0.3417 -0.7573
O -1.5272 0.8096 -0.0530
O -0.3343 -0.9724 1.6962
C 1.1220 1.5643 -0.4017
H 1.4652 -0.3412 -1.1997
H 0.5744 -0.6593 1.7090
C -0.6421 -1.3792 0.3722
H -1.0493 -0.4873 -1.5291
H -1.6395 -1.8099 0.4168
C -0.6532 -0.1729 -0.5604
H -1.4521 0.7635 0.9066
Br 2.8848 2.1881 -0.6268